Computed conformers (gas phase, atoms numbered as in the SMILES, hydrogens last, machine-learned potential, ±0.1 kcal/mol)

C[C@H](NO)C1CCCCC1:

conformer	shape	relative energy (kcal/mol)
1	C1-C2-N3-O4 72°; C2-N3-O4-H16 -124°; C1-C2-C5-C6 -70°; C2 on C5 equatorial	0.00
2	C1-C2-N3-O4 -178°; C2-N3-O4-H16 -125°; C1-C2-C5-C6 -69°; C2 on C5 equatorial	0.07
3	C1-C2-N3-O4 -178°; C2-N3-O4-H16 -126°; C1-C2-C5-C6 82°; C2 on C5 equatorial	1.30
4	C1-C2-N3-O4 158°; C2-N3-O4-H16 -123°; C1-C2-C5-C6 174°; C2 on C5 equatorial	2.21
5	C1-C2-N3-O4 56°; C2-N3-O4-H16 123°; C1-C2-C5-C6 -72°; C2 on C5 axial	5.46

C[C@H](NO)N[C@@]1(C)SCCN1C#N:

conformer	shape	relative energy (kcal/mol)
1	C1-C2-N3-O4 -73°; C2-N3-O4-H19 122°; C1-C2-N5-C6 -148°; C2-N5-C6-C7 -171°	0.00
2	C1-C2-N3-O4 -74°; C2-N3-O4-H19 121°; C1-C2-N5-C6 -149°; C2-N5-C6-C7 -175°	1.07
3	C1-C2-N3-O4 77°; C2-N3-O4-H19 -126°; C1-C2-N5-C6 -117°; C2-N5-C6-C7 175°	1.33
4	C1-C2-N3-O4 54°; C2-N3-O4-H19 126°; C1-C2-N5-C6 -125°; C2-N5-C6-C7 178°	3.70

C[C@H](NO)O/C(=N/O)c1ccn[nH]1:

conformer	shape	relative energy (kcal/mol)
1	C1-C2-N3-O4 -64°; C2-N3-O4-H19 124°; C1-C2-O5-C6 -167°; C2-O5-C6-N7 -1°; C6-N7-O8-H20 180°; hydrogen bond N3-H···N7 2.30 Å; hydrogen bond N13-H···O8 2.06 Å	0.00
2	C1-C2-N3-O4 -64°; C2-N3-O4-H19 125°; C1-C2-O5-C6 -168°; C2-O5-C6-N7 2°; C6-N7-O8-H20 180°	0.60
3	C1-C2-N3-O4 -63°; C2-N3-O4-H19 -52°; C1-C2-O5-C6 -164°; C2-O5-C6-N7 -3°; C6-N7-O8-H20 -180°; hydrogen bond N13-H···O8 2.07 Å	1.30

C[C@H](NO)O/C(=N\O)c1ccn[nH]1:

conformer	shape	relative energy (kcal/mol)
1	C1-C2-N3-O4 -175°; C2-N3-O4-H19 -125°; C1-C2-O5-C6 -124°; C2-O5-C6-N7 55°; C6-N7-O8-H20 178°; hydrogen bond N13-H···O4 2.10 Å	0.00
2	C1-C2-N3-O4 -67°; C2-N3-O4-H19 126°; C1-C2-O5-C6 163°; C2-O5-C6-N7 46°; C6-N7-O8-H20 177°	0.89
3	C1-C2-N3-O4 -61°; C2-N3-O4-H19 125°; C1-C2-O5-C6 -43°; C2-O5-C6-N7 -50°; C6-N7-O8-H20 -179°	2.07
4	C1-C2-N3-O4 -60°; C2-N3-O4-H19 124°; C1-C2-O5-C6 -127°; C2-O5-C6-N7 -47°; C6-N7-O8-H20 -177°; hydrogen bond N3-H···O8 2.18 Å	2.33
5	C1-C2-N3-O4 177°; C2-N3-O4-H19 -127°; C1-C2-O5-C6 -84°; C2-O5-C6-N7 113°; C6-N7-O8-H20 178°	2.79

C[C@@H](NO)O[C@]1([Si](C)(C)C)N[C@@H]([C@H](C)c2ccccc2)SC[C@H]1S:

conformer	shape	relative energy (kcal/mol)
1	C1-C2-N3-O4 -62°; C2-N3-O4-H30 -128°; C1-C2-O5-C6 151°; C2-O5-C6-Si7 -57°; O5-C6-Si7-C8 94°; O5 on C6 axial; Si7 on C6 equatorial; C13 on C12 equatorial; S24 on C23 axial	0.00
2	C1-C2-N3-O4 -62°; C2-N3-O4-H30 -127°; C1-C2-O5-C6 152°; C2-O5-C6-Si7 -56°; O5-C6-Si7-C8 94°; O5 on C6 axial; Si7 on C6 equatorial; C13 on C12 equatorial; S24 on C23 axial	1.53
3	C1-C2-N3-O4 72°; C2-N3-O4-H30 43°; C1-C2-O5-C6 129°; C2-O5-C6-Si7 98°; O5-C6-Si7-C8 -160°; O5 on C6 axial; Si7 on C6 equatorial; C13 on C12 equatorial; S24 on C23 axial; hydrogen bond O4-H···O5 2.14 Å	1.79
4	C1-C2-N3-O4 -56°; C2-N3-O4-H30 -128°; C1-C2-O5-C6 136°; C2-O5-C6-Si7 53°; O5-C6-Si7-C8 69°; O5 on C6 axial; Si7 on C6 equatorial; C13 on C12 equatorial; S24 on C23 axial	2.02
5	C1-C2-N3-O4 -178°; C2-N3-O4-H30 128°; C1-C2-O5-C6 92°; C2-O5-C6-Si7 -97°; O5-C6-Si7-C8 -32°; O5 on C6 axial; Si7 on C6 equatorial; C13 on C12 equatorial; S24 on C23 axial	4.38

C[C@@H](NO)O[C@]1([Si](C)(C)C)N[C@@H]([C@H](C)c2ccccc2)SC[C@@H]1S:

conformer	shape	relative energy (kcal/mol)
1	C1-C2-N3-O4 69°; C2-N3-O4-H30 46°; C1-C2-O5-C6 146°; C2-O5-C6-Si7 71°; O5-C6-Si7-C8 155°; O5 on C6 axial; Si7 on C6 equatorial; C13 on C12 equatorial; S24 on C23 equatorial; hydrogen bond O4-H···O5 2.21 Å	0.00
2	C1-C2-N3-O4 -79°; C2-N3-O4-H30 127°; C1-C2-O5-C6 111°; C2-O5-C6-Si7 50°; O5-C6-Si7-C8 -97°; O5 on C6 axial; Si7 on C6 equatorial; C13 on C12 equatorial; S24 on C23 equatorial	3.07
3	C1-C2-N3-O4 -63°; C2-N3-O4-H30 -129°; C1-C2-O5-C6 154°; C2-O5-C6-Si7 69°; O5-C6-Si7-C8 -87°; O5 on C6 axial; Si7 on C6 equatorial; C13 on C12 equatorial; S24 on C23 equatorial	3.59
4	C1-C2-N3-O4 -57°; C2-N3-O4-H30 -119°; C1-C2-O5-C6 157°; C2-O5-C6-Si7 136°; O5-C6-Si7-C8 54°	4.78
5	C1-C2-N3-O4 49°; C2-N3-O4-H30 135°; C1-C2-O5-C6 163°; C2-O5-C6-Si7 161°; O5-C6-Si7-C8 -78°; O5 on C6 axial; Si7 on C6 equatorial; C13 on C12 equatorial; S24 on C23 equatorial	5.51